## Bond strengths (calculated, gas phase, 298.15 K, from a machine-learned potential, ±0.5 kcal/mol)

### CC(=O)OC1CCN(C(C)=O)CC1

bond: radicals formed | bond dissociation enthalpy (kcal/mol)
C-C: [CH3] + CC(=O)N1CCC(O[C]=O)CC1 | 94.1
C-O: C[C]=O + CC(=O)N1CCC([O])CC1 | 101.1
C-O: CC([O])=O + CC(=O)N1CC[CH]CC1 | 90.4
C-N: CC(=O)OC1CC[N]CC1 + C[C]=O | 91.4
C-C: CC(=O)OC1CCN([C]=O)CC1 + [CH3] | 86.1
C-H: [CH2]C(=O)OC1CCN(C(C)=O)CC1 + [H] | 98.5
C-H: CC(=O)O[C]1CCN(C(C)=O)CC1 + [H] | 99.4
C-H: CC(=O)OC1[CH]CN(C(C)=O)CC1 + [H] | 101.3
C-H: CC(=O)OC1C[CH]N(C(C)=O)CC1 + [H] | 92.6
C-H: [CH2]C(=O)N1CCC(OC(C)=O)CC1 + [H] | 99.1

### CN(C)C(O)(O)CCl

C-N: [CH3] + C[N]C(O)(O)CCl | 81.0
C-N: C[N]C + O[C](O)CCl | 80.2
C-O: CN(C)[C](O)CCl + [OH] | 99.0
C-C: CN(C)[C](O)O + [CH2]Cl | 84.8
C-Cl: [CH2]C(O)(O)N(C)C + [Cl] | 84.8
C-H: [CH2]N(C)C(O)(O)CCl + [H] | 92.4
O-H: CN(C)C([O])(O)CCl + [H] | 103.6
C-H: CN(C)C(O)(O)[CH]Cl + [H] | 99.0